Acidities (calculated, gas phase, 298.15 K, ±2 kJ/mol):

OCC(Cl)c1cccs1:

| ion formed | atom | deprotonation enthalpy (kJ/mol) |
| --- | --- | --- |
| [O-]CC(Cl)c1cccs1 | O | 1503 |

CC(=O)C1CCCSC1:

| ion formed | atom | deprotonation enthalpy (kJ/mol) |
| --- | --- | --- |
| [CH2-]C(=O)C1CCCSC1 | C | 1511 |
| CC(=O)[C-]1CCCSC1 | C | 1513 |

C#CCC=COC(C=C)CC(C)=O:

| ion formed | atom | deprotonation enthalpy (kJ/mol) |
| --- | --- | --- |
| C#CCC=COC(C=C)[CH-]C(C)=O | C | 1492 |
| C#CCC=COC(C=C)CC([CH2-])=O | C | 1500 |
| [C-]#CCC=COC(C=C)CC(C)=O | C | 1559 |

CCOc1cc(CCO)ccc1C(F)F:

| ion formed | atom | deprotonation enthalpy (kJ/mol) |
| --- | --- | --- |
| CCOc1cc(CC[O-])ccc1C(F)F | O | 1523 |

CC(=O)NCOC(=O)C(O)C#N:

| ion formed | atom | deprotonation enthalpy (kJ/mol) |
| --- | --- | --- |
| CC(=O)NCOC(=O)[C-](O)C#N | C | 1393 |
| CC(=O)[N-]COC(=O)C(O)C#N | N | 1422 |
| CC(=O)NCOC(=O)C([O-])C#N | O | 1451 |

NC(=O)c1cccc(C(=O)NCCO)c1:

| ion formed | atom | deprotonation enthalpy (kJ/mol) |
| --- | --- | --- |
| NC(=O)c1cccc(C(=O)[N-]CCO)c1 | N | 1417 |
| [NH-]C(=O)c1cccc(C(=O)NCCO)c1 | N | 1463 |
| NC(=O)c1cccc(C(=O)NCC[O-])c1 | O | 1495 |

CS(=O)(=O)CC=NC[N+](=O)[O-]:

| ion formed | atom | deprotonation enthalpy (kJ/mol) |
| --- | --- | --- |
| CS(=O)(=O)[CH-]C=NC[N+](=O)[O-] | C | 1386 |
| CS(=O)(=O)CC=N[CH-][N+](=O)[O-] | C | 1392 |
| [CH2-]S(=O)(=O)CC=NC[N+](=O)[O-] | C | 1484 |